**Tautomers, computed (gas phase, 298.15 K, machine-learned potential, ±0.4 kcal/mol)**

tautomer A: tautomer B | ΔH (A to B) (kcal/mol) | ΔG (A to B) (kcal/mol)
NN=c1cc[nH]cc1: NNc1ccncc1 | -9.3 | -9.0
CC#CC=CN: CC#CCC=N | 4.1 | 4.1
C#CC1=CCC(N)=N1: C#Cc1ccc(N)[nH]1 | -6.4 | -6.9
OC1=CC(F)CCN1: O=C1CC(F)CCN1 | -18.9 | -18.9
OC1=NCCC(F)C1: O=C1CC(F)CCN1 | -9.4 | -9.7